## Calculated enthalpies of homolysis of NCC1CCN(CO)C1 (isolated molecules, 298.15 K, machine-learned potential, ±0.02 eV)

bond	radicals formed	enthalpy of homolysis (eV)
C-N	amino radical ([NH2]) + [CH2]C1CCN(CO)C1	3.732
C-C	[CH2]N + OCN1C[CH]CC1	3.477
C-N	NCC1CC[N]C1 + [CH2]O	3.445
C-O	[CH2]N1CCC(CN)C1 + hydroxyl radical ([OH])	3.910
N-H	[NH]CC1CCN(CO)C1 + hydrogen atom ([H])	4.294
C-H	N[CH]C1CCN(CO)C1 + hydrogen atom ([H])	4.003
C-H	NC[C]1CCN(CO)C1 + hydrogen atom ([H])	4.185
C-H	NCC1[CH]CN(CO)C1 + hydrogen atom ([H])	4.242
C-H	NCC1C[CH]N(CO)C1 + hydrogen atom ([H])	3.914
C-H	NCC1CCN([CH]O)C1 + hydrogen atom ([H])	4.105
O-H	NCC1CCN(C[O])C1 + hydrogen atom ([H])	4.558
C-H	NCC1[CH]N(CO)CC1 + hydrogen atom ([H])	3.937